Computed conformers (gas phase, atoms numbered as in the SMILES, hydrogens last, ±0.004 eV)

NC[C@H](O)NC(=O)c1ccccc1

{"conformer": "1", "shape": "H14-N1-C2-C3 176°; N1-C2-C3-O4 69°; C2-C3-O4-H19 179°; C2-C3-N5-C6 178°; C3-N5-C6-O7 6°; hydrogen bond O4-H···O7 2.17 Å", "relative_energy_ev": 0.000}
{"conformer": "2", "shape": "H14-N1-C2-C3 53°; N1-C2-C3-O4 -59°; C2-C3-O4-H19 175°; C2-C3-N5-C6 -179°; C3-N5-C6-O7 4°; hydrogen bond O4-H···O7 2.20 Å", "relative_energy_ev": 0.124}
{"conformer": "3", "shape": "H14-N1-C2-C3 65°; N1-C2-C3-O4 54°; C2-C3-O4-H19 179°; C2-C3-N5-C6 179°; C3-N5-C6-O7 -3°; hydrogen bond O4-H···O7 2.08 Å", "relative_energy_ev": 0.180}
{"conformer": "4", "shape": "H14-N1-C2-C3 -80°; N1-C2-C3-O4 -55°; C2-C3-O4-H19 37°; C2-C3-N5-C6 -84°; C3-N5-C6-O7 7°; hydrogen bond O4-H···N1 2.17 Å", "relative_energy_ev": 0.189}

O=C(N[C@H](Br)C(F)(F)F)c1ccccc1

{"conformer": "1", "shape": "O1-C2-N3-C4 -10°; C2-N3-C4-Br5 -99°; N3-C4-C6-F7 177°; O1-C2-C10-C11 -23°", "relative_energy_ev": 0.000}
{"conformer": "2", "shape": "O1-C2-N3-C4 -9°; C2-N3-C4-Br5 -95°; N3-C4-C6-F7 177°; O1-C2-C10-C11 -14°", "relative_energy_ev": 0.003}
{"conformer": "3", "shape": "O1-C2-N3-C4 146°; C2-N3-C4-Br5 -85°; N3-C4-C6-F7 55°; O1-C2-C10-C11 -39°", "relative_energy_ev": 0.151}
{"conformer": "4", "shape": "O1-C2-N3-C4 -164°; C2-N3-C4-Br5 -117°; N3-C4-C6-F7 56°; O1-C2-C10-C11 -134°", "relative_energy_ev": 0.170}
{"conformer": "5", "shape": "O1-C2-N3-C4 7°; C2-N3-C4-Br5 64°; N3-C4-C6-F7 88°; O1-C2-C10-C11 159°", "relative_energy_ev": 0.271}

O=C(N[C@H](Br)C1CC1)c1ccccc1

{"conformer": "1", "shape": "O1-C2-N3-C4 -10°; C2-N3-C4-Br5 -93°; N3-C4-C6-C7 -88°; O1-C2-C9-C10 -25°", "relative_energy_ev": 0.000}
{"conformer": "2", "shape": "O1-C2-N3-C4 -8°; C2-N3-C4-Br5 -81°; N3-C4-C6-C7 153°; O1-C2-C9-C10 -158°", "relative_energy_ev": 0.004}
{"conformer": "3", "shape": "O1-C2-N3-C4 -14°; C2-N3-C4-Br5 -98°; N3-C4-C6-C7 30°; O1-C2-C9-C10 153°", "relative_energy_ev": 0.030}
{"conformer": "4", "shape": "O1-C2-N3-C4 -11°; C2-N3-C4-Br5 -95°; N3-C4-C6-C7 31°; O1-C2-C9-C10 174°", "relative_energy_ev": 0.039}

O=C(NC(C(=O)O)C(=O)O)c1ccccc1

{"conformer": "1", "shape": "O1-C2-N3-C4 7°; C2-N3-C4-C5 160°; N3-C4-C5-O6 13°; C4-C5-O7-H19 -176°; N3-C4-C8-O9 -115°; hydrogen bond O10-H···O1 1.74 Å", "relative_energy_ev": 0.000}
{"conformer": "2", "shape": "O1-C2-N3-C4 7°; C2-N3-C4-C5 -79°; N3-C4-C5-O6 179°; C4-C5-O7-H19 178°; N3-C4-C8-O9 -9°; hydrogen bond O10-H···O6 1.87 Å", "relative_energy_ev": 0.067}
{"conformer": "3", "shape": "O1-C2-N3-C4 5°; C2-N3-C4-C5 175°; N3-C4-C5-O6 -9°; C4-C5-O7-H19 179°; N3-C4-C8-O9 -147°", "relative_energy_ev": 0.125}
{"conformer": "4", "shape": "O1-C2-N3-C4 -12°; C2-N3-C4-C5 -67°; N3-C4-C5-O6 -31°; C4-C5-O7-H19 -12°; N3-C4-C8-O9 -152°; hydrogen bond O7-H···O9 1.73 Å", "relative_energy_ev": 0.134}
{"conformer": "5", "shape": "O1-C2-N3-C4 14°; C2-N3-C4-C5 -76°; N3-C4-C5-O6 -124°; C4-C5-O7-H19 0°; N3-C4-C8-O9 28°; hydrogen bond O7-H···O1 1.69 Å", "relative_energy_ev": 0.152}